**Bond lengths and angles of CC(C)(C)C/C=C/C(=O)CC1CC1, computed (isolated molecules, atoms numbered as in the SMILES, hydrogens last)**

bond: length (Å)
C1-C2: 1.526
C2-C3: 1.527
C2-C4: 1.526
C2-C5: 1.542
C5-C6: 1.493
C6=C7: 1.338
C7-C8: 1.478
C8=O9: 1.218
C8-C10: 1.515
C10-C11: 1.512
C11-C12: 1.501
C12-C13: 1.505
C13-C11: 1.501

angle: value (degrees)
C1-C2-C3: 109.1
C1-C2-C4: 109.4
C1-C2-C5: 107.8
C3-C2-C4: 109.7
C3-C2-C5: 110.6
C4-C2-C5: 110.2
C2-C5-C6: 114.3
C5-C6-C7: 124.3
C6-C7-C8: 124.7
C7-C8-O9: 119.8
C7-C8-C10: 119.6
O9-C8-C10: 120.6
C8-C10-C11: 110.8
C10-C11-C12: 118.4